A relaxed molecule, calculated positions (Å). Atoms in no particular order

atom x y z
C1 -1.830 -0.931 2.008
C2 1.927 -0.759 -1.477
H3 -0.552 1.368 1.350
H4 0.345 2.037 -0.761
C5 -2.633 -1.067 2.897
C6 -2.145 1.203 -0.118
C7 3.172 -1.120 -0.863
C8 -0.873 -0.719 0.926
C9 1.381 0.196 -0.684
H10 4.027 -0.271 1.018
C11 -0.787 0.659 -1.883
H12 -3.332 -1.204 3.684
H13 -1.143 -1.347 0.073
C14 0.117 0.967 -0.696
H15 3.885 -1.845 -1.210
C16 3.281 -0.358 0.250
H17 1.501 -1.134 -2.389
O18 2.195 0.456 0.381
H19 -3.014 0.721 0.319
H20 0.119 -1.037 1.248
C21 -0.826 0.751 0.497
O22 -0.476 0.340 -2.992
H23 -2.264 2.286 -0.074
O24 -2.075 0.810 -1.502

SMILES: C#CC[C@@H]1COC(=O)[C@@H]1c1ccco1